# Computed geometry (isolated molecules, Å, at the energy minimum)

20
C8H9NO2
O -3.4699 -1.6242 0.7022
N 3.1393 -0.4104 -1.0673
C -0.9503 -1.0687 -0.2505
H -4.3416 -1.6934 1.1097
C 0.3201 -0.7699 -0.7233
C 2.3054 0.7778 -0.9141
H 2.7445 1.5490 -0.2723
C 0.2703 1.3223 0.4605
H -1.4289 -1.9978 -0.5204
C -1.0003 1.0323 0.9336
O -3.5848 0.2974 1.8421
C -2.9689 -0.4398 1.1134
C -1.6156 -0.1662 0.5785
H 0.7501 2.2498 0.7452
H 0.8468 -1.4656 -1.3598
H 4.0094 -0.1704 -1.5214
H 2.1861 1.2230 -1.9043
H -1.5274 1.7160 1.5830
H 3.3743 -0.7902 -0.1594
C 0.9412 0.4293 -0.3753
SMILES: NCc1ccc(C(=O)O)cc1

26
C8H16OS
C 0.5028 2.3824 -0.9109
H 2.0965 1.9473 -1.9514
H -0.1936 2.2910 -1.7491
H 0.8884 -0.3523 2.1939
C 0.1662 -0.6414 0.1702
H -1.2840 0.3942 1.3205
C -0.8136 0.5240 0.3384
S 1.9731 -2.3067 1.2911
H -0.9073 2.6391 0.6394
H -1.5033 0.4272 -1.7218
H 0.6099 1.9373 1.1634
H 0.9817 -3.2229 -0.7083
C -0.4943 -2.0117 0.3079
C -1.9189 0.4782 -0.7144
H -1.0370 -2.0573 1.2565
H 0.3336 -3.9855 0.7516
H 0.7604 3.4395 -0.8047
C 1.2834 -0.6215 1.2126
H 0.6291 -0.5778 -0.8175
O 1.6789 1.6161 -1.1553
C -0.1427 1.9041 0.3737
H -2.5493 1.3664 -0.6559
H -1.2007 -2.2137 -0.4975
C 0.6273 -3.0386 0.3048
H -2.5594 -0.3913 -0.5789
H 2.0727 0.0739 0.9417
SMILES: C[C@H](CCO)[C@@H]1CCSC1